Heats of reaction (calculated, isolated molecules, 298.15 K, from a machine-learned potential, ±0.9 kcal/mol):

{"reaction": "C(=CCc1ccccc1)CCc1ccccc1 + water, O -> OC(CCc1ccccc1)CCc1ccccc1", "delta_h_kcal_per_mol": -9.8, "delta_g_kcal_per_mol": 1.7}
{"reaction": "C(=CCc1ccccc1)CCc1ccccc1 + methane, C -> allylbenzene, C=CCc1ccccc1 + CCCc1ccccc1", "delta_h_kcal_per_mol": 6.9, "delta_g_kcal_per_mol": 3.2}
{"reaction": "C(=CCc1ccccc1)CCc1ccccc1 + bromine, BrBr -> BrC(CCc1ccccc1)C(Br)Cc1ccccc1", "delta_h_kcal_per_mol": -30.5, "delta_g_kcal_per_mol": -18.1}
{"reaction": "C(=CCc1ccccc1)CCc1ccccc1 + hydrogen, [H][H] -> c1ccc(CCCCCc2ccccc2)cc1", "delta_h_kcal_per_mol": -26.6, "delta_g_kcal_per_mol": -17.6}